## Heats of reaction (calculated, gas phase, 298.15 K, ±0.02 eV)

| reaction | heat of reaction (eV) |
| --- | --- |
| OCC1CCCO1 + ClCl → OCC1OCCC1Cl + Cl | -1.314 |